# Enthalpies of isomers of C12H12O (calculated, isolated molecules, 298.15 K, ±1 kJ/mol)

isomer	ΔH relative to the lowest isomer listed (kJ/mol)
C1=C([C@@H]2CO2)[C@@H]1Cc1ccccc1	3
C1=C([C@@H]2CO2)[C@H]1Cc1ccccc1	0